Bond dissociation enthalpies (calculated, isolated molecules, 298.15 K, machine-learned potential, ±1.9 kJ/mol):

CC(CN)C1CCC1:

bond  radicals formed                          bond dissociation enthalpy (kJ/mol)
C-C   C[CH]C1CCC1 + [CH2]N                     337
C-N   [CH2]C(C)C1CCC1 + [NH2] (amino radical)  357
C-C   [CH3] (methyl radical) + NC[CH]C1CCC1    370
C-C   C[CH]CN + [CH]1CCC1                      375
C-H   CC([CH]N)C1CCC1 + [H] (hydrogen atom)    386
C-H   C[C](CN)C1CCC1 + [H] (hydrogen atom)     408
C-H   CC(CN)[C]1CCC1 + [H] (hydrogen atom)     411
N-H   CC(C[NH])C1CCC1 + [H] (hydrogen atom)    414
C-H   CC(CN)C1C[CH]C1 + [H] (hydrogen atom)    419
C-H   CC(CN)C1[CH]CC1 + [H] (hydrogen atom)    420
C-H   [CH2]C(CN)C1CCC1 + [H] (hydrogen atom)   425

C#Cc1cc(S)[nH]n1:

bond  radicals formed                            bond dissociation enthalpy (kJ/mol)
S-H   C#Cc1cc([S])[nH]n1 + [H] (hydrogen atom)   319
C-S   C#Cc1c[c][nH]n1 + [SH] (sulfanyl radical)  394
N-H   C#CC1=N[N]C(S)=C1 + [H] (hydrogen atom)    404
C-H   C#Cc1[c]c(S)[nH]n1 + [H] (hydrogen atom)   510
C-H   [C]#Cc1cc(S)[nH]n1 + [H] (hydrogen atom)   549
C-C   [C]#C + Sc1c[c]n[nH]1                      598